# Geometry, computed (isolated molecules, Å, at the energy minimum)

24
C7H13NO3
H 3.8836 0.9569 1.7647
H 3.2961 2.5574 1.2617
O 0.4260 2.1652 2.7923
H 1.0039 2.8293 1.0124
H 0.6501 -0.5037 0.1081
C -0.2895 0.0259 0.1318
C 3.0737 1.6725 1.8638
H -2.8210 -1.6756 -2.9043
H 0.6992 -1.2240 -1.7350
C 0.7781 1.8569 1.4631
H -2.3250 -3.2106 -2.1691
C -0.1236 -1.8083 -2.1269
H 0.1341 -2.8663 -2.0667
H -3.3516 -2.0696 -1.2635
C -0.3648 1.2014 0.7537
N -1.3491 -1.5475 -1.4029
C -1.5193 -0.5582 -0.4786
O 1.9009 1.0314 1.3920
H -0.2504 -1.5472 -3.1801
C -2.5335 -2.1604 -1.9683
H -1.3101 1.7282 0.7893
O -2.6324 -0.1894 -0.1284
H 2.9683 1.9676 2.9068
H 0.0563 1.3682 3.1839
SMILES: CO[C@H](O)/C=C/C(=O)N(C)C

23
C7H11NO4
H 0.9525 -3.4194 -3.8116
O -0.3193 3.0412 1.8945
C 0.3945 -3.0551 -1.8233
O 0.0415 -0.1252 -1.9650
C -0.5574 -0.1264 0.3389
O -1.1665 1.0329 2.7165
H -0.1993 -2.0632 -3.6178
C 1.0619 2.7234 2.0175
H 1.4720 -1.8220 -3.1935
H -0.1615 -2.5554 0.0477
C -0.1439 -0.7533 -0.9447
C 0.6757 -2.5619 -3.2081
H 1.5535 3.6330 2.3461
O 0.4769 -4.2166 -1.4940
H 1.4813 2.4112 1.0600
N 0.0115 -2.1256 -0.8476
H -2.1288 2.3715 1.4820
H -0.7144 -0.7461 1.2115
H -0.5630 1.7920 -0.4817
H -1.5226 1.5036 3.4733
H 1.2199 1.9354 2.7532
C -1.1402 1.9336 1.6402
C -0.7244 1.1924 0.4061
SMILES: CO[C@H](O)/C=C/C(=O)NC(C)=O

24
C7H13O3P
H 1.8309 -2.1310 -0.8655
H 1.6508 0.7493 1.8202
C -1.7525 0.5202 -1.2040
H 1.2275 -0.1015 3.3142
C 1.8085 -0.1611 2.3970
H 2.8617 -0.2575 2.6563
H -1.9962 -1.5128 -2.0539
H 3.2033 -1.4480 0.0016
H -2.3176 0.6074 0.6190
C -0.3972 -1.0606 0.9831
O -0.4539 1.0536 -1.0756
O -2.6280 0.9809 -0.2217
H -1.0182 2.9305 -0.3884
H 0.5971 2.7767 -1.1202
O -1.0080 -0.2532 1.6672
C -0.9884 -1.6763 -0.2338
H -0.8570 -2.7469 -0.3393
C -0.4415 2.4669 -1.1871
C -1.5998 -0.9819 -1.1983
H -2.1834 0.8515 -2.1526
H -0.8507 2.7810 -2.1514
H 1.8928 -0.3830 -0.5705
P 1.2912 -1.6424 1.4591
C 2.1289 -1.3620 -0.1554
SMILES: CO[C@H](O)/C=C\C(=O)P(C)C

22
C6H10O5S
C 0.4938 -0.1074 0.5825
H -1.2911 2.6195 3.4678
O 1.2294 -2.0994 -1.0822
H 0.8535 -0.2003 -2.7635
H 0.6310 -3.9812 -1.7081
C -0.2335 -0.3429 -0.5142
C -1.1669 3.1818 2.5485
H 2.3673 -3.7332 -1.4194
H -0.2273 3.7237 2.5390
C 0.0805 -1.4331 -1.4948
H 1.3466 -0.7234 0.8321
C 0.2152 0.9769 1.5264
H -0.7617 -2.1301 -1.5596
H -1.0910 0.2650 -0.7728
O -0.9293 2.8108 -0.0237
O 0.8584 1.2071 2.5198
C 1.4659 -3.2861 -1.8247
H -2.0067 3.8542 2.3861
H 1.6052 -3.0653 -2.8817
O -2.4157 1.2879 1.2592
O 0.1975 -0.9035 -2.7927
S -1.2210 2.0789 1.1759
SMILES: CO[C@H](O)/C=C/C(=O)S(C)(=O)=O

22
C6H10O5S
H -2.5805 -0.6958 1.4218
O 1.5636 0.0827 0.8990
C 0.2229 -0.5820 -1.3679
S 1.3585 0.5790 -0.4402
O -1.3825 0.4745 0.2354
O 0.9585 1.9348 -0.6580
H 3.5917 0.9538 -0.9044
H -1.6961 2.4440 -0.0577
O -0.8391 -0.3944 2.3343
H 0.0952 -0.2886 2.0969
H -1.3475 -2.7639 0.8364
C -1.5298 -0.5880 1.1375
C -1.8144 1.7293 0.7481
C -1.0446 -1.8136 0.4181
H -1.2086 2.0310 1.5996
O 0.1245 -0.3724 -2.5434
H 3.1406 -0.7428 -1.2390
H 0.0119 -2.7172 -1.1559
H 2.6683 0.5589 -2.3877
C -0.2766 -1.7929 -0.6713
H -2.8629 1.6655 1.0474
C 2.8471 0.2978 -1.3492
SMILES: CO[C@H](O)/C=C\C(=O)S(C)(=O)=O